Conformers of CC(=O)[C@H]1[C@H](CSC2CCCC2)[C@@H](B(O)O)[C@@H](C)C[C@H]1Cl (computed, isolated molecules, atoms numbered as in the SMILES, hydrogens last, machine-learned potential, ±0.1 kcal/mol):

conformer	shape	energy above the lowest (kcal/mol)
1	C1-C2-C4-C5 126°; C4-C5-C6-S7 -62°; C5-C6-S7-C8 167°; C6-S7-C8-C9 -75°; C5-C13-B14-O15 138°; C2 on C4 axial; C6 on C5 axial; B14 on C13 axial; C18 on C17 equatorial; Cl21 on C20 equatorial	0.00
2	C1-C2-C4-C5 -54°; C4-C5-C6-S7 72°; C5-C6-S7-C8 72°; C6-S7-C8-C9 -169°; C5-C13-B14-O15 22°; C2 on C4 equatorial; C6 on C5 equatorial; B14 on C13 equatorial; C18 on C17 axial; Cl21 on C20 axial	1.57
3	C1-C2-C4-C5 -19°; C4-C5-C6-S7 164°; C5-C6-S7-C8 173°; C6-S7-C8-C9 -73°; C5-C13-B14-O15 -40°	1.97
4	C1-C2-C4-C5 -29°; C4-C5-C6-S7 148°; C5-C6-S7-C8 175°; C6-S7-C8-C9 -60°; C5-C13-B14-O15 -100°; C2 on C4 equatorial; C6 on C5 equatorial; B14 on C13 equatorial; C18 on C17 axial; Cl21 on C20 axial	2.69